# Proton affinities, calculated (gas phase, 298.15 K, from a machine-learned potential, ±2 kJ/mol)

## C#CC1CCC(OC)CN1

ion formed,atom,proton affinity (kJ/mol)
C#CC1CCC(OC)C[NH2+]1,N,964.3

## C#CC1CCC(P(C)C)C2SCOCC12

ion formed,atom,proton affinity (kJ/mol)
C#CC1CCC([PH+](C)C)C2SCOCC12,P,973.1
C#CC1CCC(P(C)C)C2[SH+]COCC12,S,866.0

## C#CC1CCC1NN

ion formed,atom,proton affinity (kJ/mol)
C#CC1CCC1[NH2+]N,N,925.6
C#CC1CCC1N[NH3+],N,910.8

## C#CC1CCCC(CCO)C(Cl)C1

ion formed,atom,proton affinity (kJ/mol)
C#CC1CCCC(CC[OH2+])C(Cl)C1,O,837.1

## C#CC1CCCC(F)C(CCO)CC1

ion formed,atom,proton affinity (kJ/mol)
C#CC1CCCC(F)C(CC[OH2+])CC1,O,849.4